Computed conformers (isolated molecules, atoms numbered as in the SMILES, hydrogens last, ±0.004 eV)

C=C[C@@H]1CCN(Br)C(=O)C1

conformer: shape; relative energy (eV)
- 1: C1-C2-C3-C4 118°; 0.000
- 2: C1-C2-C3-C4 -120°; 0.014
- 3: C1-C2-C3-C4 3°; 0.031
- 4: C1-C2-C3-C4 -119°; 0.153
- 5: C1-C2-C3-C4 123°; 0.176

C#CCC[C@@](O)(C#N)OC

conformer: shape | relative energy (eV)
- 1: C2-C3-C4-C5 -63°; C3-C4-C5-O6 72°; C4-C5-O6-H16 -45°; C4-C5-O9-C10 -178° | 0.000
- 2: C2-C3-C4-C5 -179°; C3-C4-C5-O6 -178°; C4-C5-O6-H16 -51°; C4-C5-O9-C10 -177° | 0.069
- 3: C2-C3-C4-C5 179°; C3-C4-C5-O6 178°; C4-C5-O6-H16 160°; C4-C5-O9-C10 178° | 0.097
- 4: C2-C3-C4-C5 -179°; C3-C4-C5-O6 -60°; C4-C5-O6-H16 162°; C4-C5-O9-C10 179° | 0.101
- 5: C2-C3-C4-C5 -177°; C3-C4-C5-O6 179°; C4-C5-O6-H16 175°; C4-C5-O9-C10 57° | 0.121

CP(C)[C@@H](CO)c1ncc(C#N)c(NO)n1

- 1: C1-P2-C4-C5 -90°; P2-C4-C5-O6 57°; C4-C5-O6-H26 60°; P2-C4-C7-N8 -94°; C10-C13-N14-O15 -169°; hydrogen bond O6-H···N8 2.06 Å; hydrogen bond O15-H···N16 1.96 Å | 0.000
- 2: C1-P2-C4-C5 52°; P2-C4-C5-O6 44°; C4-C5-O6-H26 56°; P2-C4-C7-N8 91°; C10-C13-N14-O15 -39°; hydrogen bond O6-H···N16 2.16 Å | 0.085
- 3: C1-P2-C4-C5 166°; P2-C4-C5-O6 -67°; C4-C5-O6-H26 60°; P2-C4-C7-N8 -92°; C10-C13-N14-O15 168°; hydrogen bond O15-H···N16 1.97 Å | 0.085
- 4: C1-P2-C4-C5 -91°; P2-C4-C5-O6 -66°; C4-C5-O6-H26 60°; P2-C4-C7-N8 -94°; C10-C13-N14-O15 -40° | 0.087
- 5: C1-P2-C4-C5 160°; P2-C4-C5-O6 173°; C4-C5-O6-H26 -72°; P2-C4-C7-N8 -99°; C10-C13-N14-O15 168°; hydrogen bond O6-H···N8 2.21 Å; hydrogen bond O15-H···N16 1.97 Å | 0.102

N#C[C@@H]1C[C@@H]2CCCN[C@@H]2[C@@H](COc2cncnc2)N1

- 1: C10-C11-C12-O13 178°; C11-C12-O13-C14 179°; C12-O13-C14-C15 180°; C2 on C3 equatorial; C6 on C5 equatorial; N9 on C10 axial; C12 on C11 axial; C4 on C5 axial; C11 on C10 equatorial | 0.000
- 2: C10-C11-C12-O13 177°; C11-C12-O13-C14 79°; C12-O13-C14-C15 -180°; C2 on C3 equatorial; C6 on C5 equatorial; N9 on C10 axial; C12 on C11 axial; C4 on C5 axial; C11 on C10 equatorial | 0.055
- 3: C10-C11-C12-O13 -64°; C11-C12-O13-C14 178°; C12-O13-C14-C15 -178°; C2 on C3 equatorial; C6 on C5 equatorial; N9 on C10 axial; C12 on C11 axial; C4 on C5 axial; C11 on C10 equatorial | 0.064
- 4: C10-C11-C12-O13 -60°; C11-C12-O13-C14 -79°; C12-O13-C14-C15 179°; C2 on C3 equatorial; C6 on C5 equatorial; N9 on C10 axial; C12 on C11 axial; C4 on C5 axial; C11 on C10 equatorial | 0.109